Dissociation curves of O=CC(=O)CCl and F (hydrogen fluoride), O···H (computed, isolated molecules, molecules kept rigid in the shapes that they have in contact, zero with the same shapes far apart, ±0.004 eV)

distance (Å),interaction energy (eV)
1.36,-0.026
1.56,-0.267
1.76,-0.316
1.96,-0.291
2.16,-0.244
2.46,-0.173
2.76,-0.118
3.26,-0.060
3.76,-0.030
4.76,-0.007
5.76,-0.001
7.76,0.001